# Calculated conformers (gas phase, atoms numbered as in the SMILES, hydrogens last, machine-learned potential, ±0.1 kcal/mol)

## N#C[C@](N)(CN)c1ccco1

conformer,shape,energy above the lowest (kcal/mol)
1,C2-C3-N4-H12 -69°; C2-C3-C5-N6 61°; C3-C5-N6-H16 -80°; C2-C3-C7-C8 -136°,0.00
2,C2-C3-N4-H12 62°; C2-C3-C5-N6 -56°; C3-C5-N6-H16 -60°; C2-C3-C7-C8 -6°,1.00
3,C2-C3-N4-H12 179°; C2-C3-C5-N6 -60°; C3-C5-N6-H16 -56°; C2-C3-C7-C8 1°,1.23
4,C2-C3-N4-H12 -53°; C2-C3-C5-N6 64°; C3-C5-N6-H16 66°; C2-C3-C7-C8 -2°,1.66
5,C2-C3-N4-H12 -165°; C2-C3-C5-N6 172°; C3-C5-N6-H16 78°; C2-C3-C7-C8 0°,1.94

## N#C[C@](N)(CO)C1CCC1

conformer,shape,energy above the lowest (kcal/mol)
1,C2-C3-N4-H11 -71°; C2-C3-C5-O6 62°; C3-C5-O6-H15 -72°; C2-C3-C7-C8 -72°,0.00
2,C2-C3-N4-H11 -51°; C2-C3-C5-O6 -56°; C3-C5-O6-H15 69°; C2-C3-C7-C8 -59°,0.77
3,C2-C3-N4-H11 -44°; C2-C3-C5-O6 69°; C3-C5-O6-H15 77°; C2-C3-C7-C8 54°,0.90
4,C2-C3-N4-H11 48°; C2-C3-C5-O6 171°; C3-C5-O6-H15 -80°; C2-C3-C7-C8 50°,1.72
5,C2-C3-N4-H11 73°; C2-C3-C5-O6 170°; C3-C5-O6-H15 -36°; C2-C3-C7-C8 57°; hydrogen bond O6-H···N4 2.15 Å,2.03

## N#C[C@](N)(CO)C[C@@H]1CO1

conformer,shape,energy above the lowest (kcal/mol)
1,C2-C3-N4-H11 -52°; C2-C3-C5-O6 -176°; C3-C5-O6-H15 85°; C2-C3-C7-C8 69°; C3-C7-C8-C9 147°; hydrogen bond O6-H···O10 2.06 Å,0.00
2,C2-C3-N4-H11 -168°; C2-C3-C5-O6 -174°; C3-C5-O6-H15 85°; C2-C3-C7-C8 67°; C3-C7-C8-C9 147°; hydrogen bond O6-H···O10 2.08 Å,0.53
3,C2-C3-N4-H11 62°; C2-C3-C5-O6 -48°; C3-C5-O6-H15 -79°; C2-C3-C7-C8 59°; C3-C7-C8-C9 151°; hydrogen bond O6-H···O10 1.94 Å,1.47
4,C2-C3-N4-H11 73°; C2-C3-C5-O6 -177°; C3-C5-O6-H15 -50°; C2-C3-C7-C8 63°; C3-C7-C8-C9 -88°,1.75
5,C2-C3-N4-H11 49°; C2-C3-C5-O6 60°; C3-C5-O6-H15 -70°; C2-C3-C7-C8 -78°; C3-C7-C8-C9 136°,2.46

## N#C[C@](N)(CO)CCCl

conformer,shape,energy above the lowest (kcal/mol)
1,C2-C3-N4-H10 -71°; C2-C3-C5-O6 62°; C3-C5-O6-H14 -75°; C2-C3-C7-C8 -65°; C3-C7-C8-Cl9 -180°,0.00
2,C2-C3-N4-H10 -50°; C2-C3-C5-O6 -55°; C3-C5-O6-H14 71°; C2-C3-C7-C8 -43°; C3-C7-C8-Cl9 -67°,0.05
3,C2-C3-N4-H10 -53°; C2-C3-C5-O6 178°; C3-C5-O6-H14 -47°; C2-C3-C7-C8 -89°; C3-C7-C8-Cl9 57°; hydrogen bond O6-H···N4 2.29 Å,0.86
4,C2-C3-N4-H10 176°; C2-C3-C5-O6 63°; C3-C5-O6-H14 -76°; C2-C3-C7-C8 -60°; C3-C7-C8-Cl9 -178°,1.14
5,C2-C3-N4-H10 -45°; C2-C3-C5-O6 173°; C3-C5-O6-H14 -45°; C2-C3-C7-C8 178°; C3-C7-C8-Cl9 172°; hydrogen bond O6-H···N4 2.23 Å,1.40

## N#C[C@](N)(CO)C[N+](=O)[O-]

conformer,shape,energy above the lowest (kcal/mol)
1,C2-C3-N4-H11 72°; C2-C3-C5-O6 -178°; C3-C5-O6-H15 -51°; C2-C3-C7-N8 -54°; C3-C7-N8-O9 -47°; hydrogen bond N4-H···O9 2.12 Å,0.00
2,C2-C3-N4-H11 -57°; C2-C3-C5-O6 -56°; C3-C5-O6-H15 72°; C2-C3-C7-N8 -55°; C3-C7-N8-O9 -24°; hydrogen bond N4-H···O9 2.21 Å,0.45
3,C2-C3-N4-H11 52°; C2-C3-C5-O6 -69°; C3-C5-O6-H15 -86°; C2-C3-C7-N8 178°; C3-C7-N8-O9 -74°; hydrogen bond O6-H···O9 2.22 Å,1.58
4,C2-C3-N4-H11 53°; C2-C3-C5-O6 66°; C3-C5-O6-H15 -172°; C2-C3-C7-N8 -59°; C3-C7-N8-O9 168°; hydrogen bond N4-H···O10 2.24 Å,2.53
5,C2-C3-N4-H11 -54°; C2-C3-C5-O6 167°; C3-C5-O6-H15 93°; C2-C3-C7-N8 173°; C3-C7-N8-O9 88°; hydrogen bond O6-H···O10 2.13 Å,3.08

## N#C[C@](N)(COC(F)(F)F)[C@H]1CO1

conformer,shape,energy above the lowest (kcal/mol)
1,C2-C3-N4-H14 72°; C2-C3-C5-O6 -59°; C3-C5-O6-C7 -176°; C5-O6-C7-F8 61°; C2-C3-C11-C12 -156°,0.00
2,C2-C3-N4-H14 -175°; C2-C3-C5-O6 178°; C3-C5-O6-C7 -178°; C5-O6-C7-F8 -60°; C2-C3-C11-C12 -20°,0.80
3,C2-C3-N4-H14 68°; C2-C3-C5-O6 -174°; C3-C5-O6-C7 -174°; C5-O6-C7-F8 -180°; C2-C3-C11-C12 -154°,0.89
4,C2-C3-N4-H14 -50°; C2-C3-C5-O6 177°; C3-C5-O6-C7 179°; C5-O6-C7-F8 60°; C2-C3-C11-C12 -15°,1.30
5,C2-C3-N4-H14 55°; C2-C3-C5-O6 61°; C3-C5-O6-C7 -179°; C5-O6-C7-F8 61°; C2-C3-C11-C12 69°,1.81